Electron affinities of radicals (computed, isolated molecules, 298.15 K, machine-learned potential, ±0.5 kcal/mol)

{"radical": "[NH]Cc1cc(C2CC2)ccn1", "anion": "[NH-]Cc1cc(C2CC2)ccn1", "electron_affinity_kcal_per_mol": 24.8}
{"radical": "[NH]Cc1cc(F)ccn1", "anion": "[NH-]Cc1cc(F)ccn1", "electron_affinity_kcal_per_mol": 28.2}
{"radical": "[NH]Cc1cc(Cl)ccn1", "anion": "[NH-]Cc1cc(Cl)ccn1", "electron_affinity_kcal_per_mol": 29.1}
{"radical": "[NH]Cc1cc(C(F)(F)F)ccn1", "anion": "[NH-]Cc1cc(C(F)(F)F)ccn1", "electron_affinity_kcal_per_mol": 31.2}